Computed tautomers (isolated molecules, 298.15 K, machine-learned potential, ±0.4 kcal/mol)

tautomer A: tautomer B, ΔH (A to B) (kcal/mol), ΔG (A to B) (kcal/mol)
C=C(N)C(O)NCSC: CSCNC(=O)C(C)N, -25.1, -25.7
CSCNC(O)C(C)=N: CSCNC(=O)C(C)N, -22.5, -22.1
CSCN=C(O)C(C)N: CSCNC(=O)C(C)N, -14.2, -14.1
CSCNC(O)=C(C)N: CSCNC(=O)C(C)N, -25.1, -24.8
CSCNC(O)C(=N)F: CSCNC(=O)C(N)F, -19.6, -20.3
CSCN=C(O)C(N)F: CSCNC(=O)C(N)F, -12.3, -12.7
CSCNC(O)=C(N)F: CSCNC(=O)C(N)F, -27.8, -28.1
CSCNC(O)C(=N)N: CSCNC(=O)C(N)N, -13.8, -13.7
CSCN=C(O)C(N)N: CSCNC(=O)C(N)N, -15.8, -15.2
CSCNC(O)=C(N)N: CSCNC(=O)C(N)N, -26.9, -26.3
CSCN=C(O)C(N)O: CSCNC(=O)C(N)O, -14.0, -14.1
CSCNC(O)C(N)=O: CSCNC(=O)C(N)O, -2.3, -2.0
CSCNC(O)C(=N)O: CSCNC(=O)C(N)O, -14.9, -15.1
CSCNC(O)=C(N)O: CSCNC(=O)C(N)O, -28.1, -28.1
CSCNC(O)=C(N)S: CSCNC(=O)C(N)S, -20.5, -20.3
CSCN=C(O)C(N)S: CSCNC(=O)C(N)S, -14.0, -14.0
CSCNC(O)C(N)=S: CSCNC(=O)C(N)S, -9.8, -10.1
CSCNC(O)C(=N)S: CSCNC(=O)C(N)S, -19.4, -19.5
CSCNC(O)=CN: CSCNC(=O)CN, -25.8, -25.9
CSCNC(O)C=N: CSCNC(=O)CN, -23.5, -23.8
CSCN=C(O)CN: CSCNC(=O)CN, -14.3, -14.4
N#CC(=N)C(O)NCF: N#CC(N)C(=O)NCF, -19.6, -20.3
N#CC(N)=C(O)NCF: N#CC(N)C(=O)NCF, -8.9, -9.2
N#CC(N)C(O)=NCF: N#CC(N)C(=O)NCF, -13.2, -13.3
N#CCCNC(O)=CN: N#CCCNC(=O)CN, -23.8, -24.0
N#CCCN=C(O)CN: N#CCCNC(=O)CN, -13.4, -13.7
N#CCCNC(O)C=N: N#CCCNC(=O)CN, -24.0, -24.4
N#CCNC(O)C(=N)N: N#CCNC(=O)C(N)N, -10.3, -10.7
N#CCNC(O)=C(N)N: N#CCNC(=O)C(N)N, -23.2, -23.2
N#CCN=C(O)C(N)N: N#CCNC(=O)C(N)N, -11.0, -11.4
N#CCNC(O)C(=N)S: N#CCNC(=O)C(N)S, -15.8, -16.4
N#CCNC(O)C(N)=S: N#CCNC(=O)C(N)S, -6.3, -7.2
N#CCNC(O)=C(N)S: N#CCNC(=O)C(N)S, -17.0, -17.4
N#CCN=C(O)C(N)S: N#CCNC(=O)C(N)S, -11.8, -12.1
NC(Br)C(O)=NCF: NC(Br)C(=O)NCF, -11.7, -11.6
NC(Br)=C(O)NCF: NC(Br)C(=O)NCF, -22.9, -22.9
N=C(Br)C(O)NCF: NC(Br)C(=O)NCF, -20.3, -20.4
N=C(Br)C(O)NCO: NC(Br)C(=O)NCO, -23.2, -23.4
NC(Br)=C(O)NCO: NC(Br)C(=O)NCO, -23.3, -23.5
NC(Br)C(O)=NCO: NC(Br)C(=O)NCO, -13.9, -14.5